Calculated reaction enthalpies from bond strengths (gas phase, 298.15 K, bond dissociation enthalpies in kcal/mol, machine-learned potential, ±0.5 kcal/mol)

O=COB(O)n1nncc1SCCSc1ccccn1 + chloromethane (CCl) -> methane (C) + O=COB(O)n1nncc1SC(Cl)CSc1ccccn1; broken H-C in O=COB(O)n1nncc1SCCSc1ccccn1 94.9, C-Cl in chloromethane (CCl) 83.6; formed H-C in methane (C) 104.7, C-Cl in O=COB(O)n1nncc1SC(Cl)CSc1ccccn1 76.9; ΔH 178.5 - 181.6 = -3.1 kcal/mol

CP(C)CN=C=O + chlorine (ClCl) -> hydrogen chloride (Cl) + CP(CCl)CN=C=O; broken H-C in CP(C)CN=C=O 98.8, Cl-Cl in chlorine (ClCl) 57.8; formed H-Cl in hydrogen chloride (Cl) 103.0, C-Cl in CP(CCl)CN=C=O 79.4; ΔH 156.6 - 182.4 = -25.8 kcal/mol

CC(=O)N=Cc1ccncc1 + hydrogen sulfide (S) -> methanethiol (CS) + O=CN=Cc1ccncc1; broken C-C in CC(=O)N=Cc1ccncc1 66.0, S-H in hydrogen sulfide (S) 90.9; formed C-S in methanethiol (CS) 74.4, C-H in O=CN=Cc1ccncc1 70.0; ΔH 156.9 - 144.4 = 12.5 kcal/mol

CCCSSC + bromine (BrBr) -> hydrogen bromide (Br) + CSSCCCBr; broken H-C in CCCSSC 101.4, Br-Br in bromine (BrBr) 46.0; formed H-Br in hydrogen bromide (Br) 87.2, C-Br in CSSCCCBr 72.0; ΔH 147.4 - 159.2 = -11.8 kcal/mol

CC(O)(O)[N+](=O)[O-] + methane (C) -> methanol (CO) + CC(O)[N+](=O)[O-]; broken O-C in CC(O)(O)[N+](=O)[O-] 88.4, C-H in methane (C) 104.7; formed O-C in methanol (CO) 91.8, C-H in CC(O)[N+](=O)[O-] 84.4; ΔH 193.1 - 176.2 = 16.9 kcal/mol